Bond strengths (calculated, gas phase, 298.15 K, some bonds left out, ±2 kJ/mol)

C#Cc1ccc(S(C)(=O)=O)cn1

bond: radicals formed, bond dissociation enthalpy (kJ/mol)
- C-H: [C]#Cc1ccc(S(C)(=O)=O)cn1 + [H], 560
- C-C: [C]#C + CS(=O)(=O)c1cc[c]nc1, 557
- C-H: C#Cc1[c]cc(S(C)(=O)=O)cn1 + [H], 479
- C-H: C#Cc1c[c]c(S(C)(=O)=O)cn1 + [H], 477
- C-H: C#Cc1ccc(S(C)(=O)=O)[c]n1 + [H], 453
- C-H: C#Cc1ccc(S([CH2])(=O)=O)cn1 + [H], 436
- C-S: C#Cc1cc[c]cn1 + C[S](=O)=O, 343
- C-S: C#Cc1ccc([S](=O)=O)cn1 + [CH3], 302

C#Cc1ccc(S(C)(=O)=O)nc1

- C-C: [C]#C + CS(=O)(=O)c1cc[c]cn1, 586
- C-H: [C]#Cc1ccc(S(C)(=O)=O)nc1 + [H], 555
- C-H: C#Cc1c[c]c(S(C)(=O)=O)nc1 + [H], 485
- C-H: C#Cc1[c]cc(S(C)(=O)=O)nc1 + [H], 476
- C-H: C#Cc1[c]nc(S(C)(=O)=O)cc1 + [H], 458
- C-H: C#Cc1ccc(S([CH2])(=O)=O)nc1 + [H], 438
- C-S: C#Cc1cc[c]nc1 + C[S](=O)=O, 320
- C-S: C#Cc1ccc([S](=O)=O)nc1 + [CH3], 306

C#Cc1ccc(S)nc1

- C-C: [C]#C + Sc1cc[c]cn1, 589
- C-H: [C]#Cc1ccc(S)nc1 + [H], 546
- C-H: C#Cc1c[c]c(S)nc1 + [H], 475
- C-H: C#Cc1[c]cc(S)nc1 + [H], 475
- C-H: C#Cc1[c]nc(S)cc1 + [H], 455
- S-H: C#Cc1ccc([S])nc1 + [H], 359
- C-S: C#Cc1cc[c]nc1 + [SH], 358

C#Cc1ccc(SC)nc1

- C-C: [C]#C + CSc1cc[c]cn1, 590
- C-H: [C]#Cc1ccc(SC)nc1 + [H], 542
- C-H: C#Cc1c[c]c(SC)nc1 + [H], 475
- C-H: C#Cc1[c]cc(SC)nc1 + [H], 475
- C-H: C#Cc1[c]nc(SC)cc1 + [H], 454
- C-H: C#Cc1ccc(S[CH2])nc1 + [H], 396
- C-S: C#Cc1cc[c]nc1 + C[S], 356
- C-S: C#Cc1ccc([S])nc1 + [CH3], 309

C#Cc1ccc([N+](=O)[O-])cn1

- C-H: [C]#Cc1ccc([N+](=O)[O-])cn1 + [H], 561
- C-C: [C]#C + O=[N+]([O-])c1cc[c]nc1, 559
- C-H: C#Cc1c[c]c([N+](=O)[O-])cn1 + [H], 483
- C-H: C#Cc1[c]cc([N+](=O)[O-])cn1 + [H], 480
- C-H: C#Cc1ccc([N+](=O)[O-])[c]n1 + [H], 458
- C-N: C#Cc1cc[c]cn1 + O=[N+][O-], 300

C#Cc1ccc([N+](=O)[O-])nc1

- C-C: [C]#C + O=[N+]([O-])c1cc[c]cn1, 587
- C-H: C#Cc1c[c]c([N+](=O)[O-])nc1 + [H], 483
- C-H: C#Cc1[c]cc([N+](=O)[O-])nc1 + [H], 479
- C-H: C#Cc1[c]nc([N+](=O)[O-])cc1 + [H], 460
- C-N: C#Cc1cc[c]nc1 + O=[N+][O-], 277

C=Cc1ccc(-c2ccccc2)nc1

- C-C: [CH]=C + [c]1ccc(-c2ccccc2)nc1, 489
- C-C: C=Cc1cc[c]nc1 + [c]1ccccc1, 479
- C-H: C=Cc1ccc(-c2cc[c]cc2)nc1 + [H], 472
- C-H: C=Cc1ccc(-c2c[c]ccc2)nc1 + [H], 471
- C-H: C=Cc1[c]cc(-c2ccccc2)nc1 + [H], 466
- C-H: C=Cc1c[c]c(-c2ccccc2)nc1 + [H], 465
- C-H: [CH]=Cc1ccc(-c2ccccc2)nc1 + [H], 465
- C-H: C=Cc1ccc(-c2[c]cccc2)nc1 + [H], 464
- C-H: C=Cc1[c]nc(-c2ccccc2)cc1 + [H], 443
- C-H: C=[C]c1ccc(-c2ccccc2)nc1 + [H], 427

C=Cc1ccc(Br)cn1

- C-H: C=Cc1c[c]c(Br)cn1 + [H], 475
- C-C: [CH]=C + Brc1cc[c]nc1, 474
- C-H: C=Cc1[c]cc(Br)cn1 + [H], 471
- C-H: [CH]=Cc1ccc(Br)cn1 + [H], 466
- C-H: C=Cc1ccc(Br)[c]n1 + [H], 452
- C-H: C=[C]c1ccc(Br)cn1 + [H], 444
- C-Br: C=Cc1cc[c]cn1 + [Br], 344